Geometry, calculated (gas phase, Å, at the energy minimum):

CS[C@H](N)C(=O)OCCl, C4H8ClNO2S

17
CS[C@H](N)C(=O)OCCl C4H8ClNO2S
H 0.880 0.843 -1.676
H -0.495 0.173 -2.592
N -2.092 -0.872 -0.450
H -2.167 0.052 -0.855
C -0.762 -1.091 0.040
C -0.296 0.148 0.757
H 1.570 0.628 3.307
O 0.562 -0.148 1.760
C 0.508 -0.022 -2.218
S 0.536 -1.506 -1.196
O -0.612 1.266 0.449
H -0.729 -1.938 0.722
C 1.190 0.961 2.351
H 0.508 1.798 2.434
Cl 2.573 1.499 1.376
H 1.161 -0.231 -3.062
H -2.335 -1.561 -1.147

Rotational constants (GHz): 1.828, 0.752, 0.646

CS[C@H](N)C(=O)OCNC(C)=O, C6H12N2O3S

24
CS[C@H](N)C(=O)OCNC(C)=O C6H12N2O3S
H 1.457 1.099 -1.551
N 0.075 -1.930 1.459
C 0.639 -2.978 0.774
S -1.834 2.447 -0.987
O -0.960 -0.310 0.048
H 2.751 -2.730 0.767
H -0.856 4.643 -1.183
H 2.117 -3.262 2.326
N 0.507 1.370 -1.770
H 0.628 -1.415 2.120
C -1.147 -1.347 1.036
O 0.069 -3.533 -0.142
C -0.350 0.788 0.509
H 0.389 2.646 -0.133
H -0.641 3.668 -2.665
H 2.204 -4.398 0.958
H -1.741 -2.098 0.532
H 0.027 0.565 -2.152
C -1.324 3.935 -1.864
C -0.179 1.832 -0.580
C 2.014 -3.371 1.249
H -2.223 4.380 -2.283
O 0.041 0.916 1.645
H -1.665 -0.914 1.885

Rotational constants (GHz): 1.932, 0.349, 0.344

CS[C@H](N)C(=O)OCO, C4H9NO3S

18
CS[C@H](N)C(=O)OCO C4H9NO3S
H -1.925 1.014 0.710
H 1.782 -0.327 -2.027
C -1.645 -1.888 0.406
C 2.243 0.490 -1.474
O -0.331 0.628 -1.039
N -1.306 1.105 1.504
C -0.140 0.291 1.325
O 2.043 1.713 -2.076
H 0.635 0.560 2.039
H 3.308 0.341 -1.352
H 1.105 1.770 -2.284
H -1.802 0.847 2.346
H -1.326 -1.714 -0.618
H -2.535 -1.302 0.623
C 0.387 0.486 -0.073
H -1.879 -2.941 0.540
S -0.330 -1.522 1.581
O 1.716 0.448 -0.131

Rotational constants (GHz): 2.551, 0.801, 0.759

CS[C@H](N)C(=O)OCc1ccccc1, C10H13NO2S

27
CS[C@H](N)C(=O)OCc1ccccc1 C10H13NO2S
H -2.872 -0.285 1.062
H -0.944 -0.084 -4.111
H 1.863 2.467 -2.121
H 0.273 2.067 -3.974
H 0.862 0.551 3.991
C -0.549 -0.231 2.784
O 1.698 -0.237 1.937
H 2.030 -1.716 0.176
C 1.327 1.530 -2.182
O 0.101 -1.428 0.873
H 2.223 0.725 -0.399
C 0.563 -0.627 1.844
H -0.645 0.529 4.662
H -0.578 -1.820 -2.390
H -3.000 1.357 0.411
C 0.849 -0.660 -1.287
H 0.734 -2.681 -0.575
C 1.017 -1.695 -0.217
C -2.306 0.580 0.722
C -0.252 0.097 -3.301
C -0.044 -0.880 -2.335
H -1.671 0.304 -0.115
H -1.306 -1.012 2.818
N 0.006 0.018 4.082
S -1.348 1.274 2.083
C 0.433 1.305 -3.224
C 1.537 0.552 -1.216

Rotational constants (GHz): 1.052, 0.400, 0.357

CSCOC(=O)[C@H](N)Br, C4H8BrNO2S

17
CSCOC(=O)[C@H](N)Br C4H8BrNO2S
O -0.412 0.004 1.194
H 1.697 1.193 1.600
H -2.830 0.919 -2.345
H -1.147 0.859 -1.789
C -1.668 -0.605 0.833
Br 2.556 -1.058 2.230
O 0.582 -0.873 -0.637
N 2.767 0.673 -0.100
C 0.621 -0.247 0.389
H 2.843 -0.078 -0.772
C -2.121 0.387 -1.715
H -2.056 -0.648 -2.038
S -2.777 0.486 -0.037
H 3.673 0.978 0.218
H -1.474 -1.504 0.254
H -2.144 -0.847 1.778
C 1.890 0.361 0.937

Rotational constants (GHz): 2.254, 0.409, 0.371